**Conformers of COCc1ccc(O)[nH]1 (computed, isolated molecules, atoms numbered as in the SMILES, hydrogens last, ±0.4 kJ/mol)**

conformer: shape | energy above the lowest (kJ/mol)
1: C1-O2-C3-C4 66°; O2-C3-C4-C5 -126°; C6-C7-O8-H17 0° | 0.0
2: C1-O2-C3-C4 -179°; O2-C3-C4-C5 -131°; C6-C7-O8-H17 5° | 4.2
3: C1-O2-C3-C4 -61°; O2-C3-C4-C5 -79°; C6-C7-O8-H17 1° | 8.8
4: C1-O2-C3-C4 179°; O2-C3-C4-C5 -180°; C6-C7-O8-H17 1° | 9.0

18
COCc1ccc(O)[nH]1 conformer 1, 0.0 kJ/mol
C 1.9010 -0.8481 1.5101
O 1.5797 0.5256 1.5828
C 1.3392 1.0868 0.3015
C 0.1233 0.5354 -0.3514
C -0.0807 -0.0468 -1.5732
C -1.4644 -0.3978 -1.6756
C -2.0374 -0.0163 -0.4915
O -3.2972 -0.1031 0.0026
N -1.0949 0.5558 0.3013
H 2.7993 -1.0055 0.9055
H 2.0884 -1.1840 2.5257
H 1.0835 -1.4296 1.0773
H 2.1951 0.9221 -0.3613
H 1.2449 2.1579 0.4796
H 0.6760 -0.2013 -2.3233
H -1.9653 -0.8645 -2.5056
H -3.8489 -0.5268 -0.6567
H -1.2418 0.8403 1.2524

18
COCc1ccc(O)[nH]1 conformer 2, 4.2 kJ/mol
C 1.8219 0.7032 2.5653
O 1.3170 0.5581 1.2579
C -0.0512 0.1868 1.2746
C -0.5254 0.0152 -0.1162
C -1.6323 0.4896 -0.7643
C -1.6249 -0.0333 -2.0968
C -0.4943 -0.7995 -2.1936
O 0.0598 -1.5160 -3.2036
N 0.1587 -0.7945 -1.0024
H 1.7276 -0.2281 3.1327
H 2.8717 0.9671 2.4804
H 1.2944 1.4954 3.1050
H -0.6582 0.9549 1.7650
H -0.1564 -0.7418 1.8519
H -2.3801 1.1320 -0.3319
H -2.3534 0.1307 -2.8711
H -0.4599 -1.3669 -3.9950
H 1.0848 -1.1531 -0.8578

18
COCc1ccc(O)[nH]1 conformer 3, 8.8 kJ/mol
C -2.3461 -0.4522 -0.8277
O -2.0019 -1.3508 0.2007
C -1.1200 -0.7757 1.1525
C 0.1870 -0.3243 0.6026
C 1.3240 -1.0187 0.2811
C 2.2735 -0.1021 -0.2648
C 1.6655 1.1260 -0.2495
O 2.0633 2.3685 -0.6214
N 0.4168 1.0003 0.2645
H -2.7774 0.4690 -0.4171
H -1.4804 -0.1921 -1.4414
H -3.0904 -0.9442 -1.4467
H -1.6195 0.0700 1.6443
H -0.9598 -1.5522 1.8961
H 1.4628 -2.0775 0.4169
H 3.2702 -0.3149 -0.6095
H 2.9549 2.3070 -0.9679
H -0.2226 1.7638 0.3871

18
COCc1ccc(O)[nH]1 conformer 4, 9.0 kJ/mol
C 2.8466 1.3068 0.5844
O 1.6091 0.6355 0.6314
C 0.9172 0.7472 -0.5950
C -0.3684 -0.0030 -0.4742
C -1.3937 -0.2196 -1.3541
C -2.3776 -1.0218 -0.6905
C -1.8922 -1.2521 0.5688
O -2.3654 -1.9382 1.6419
N -0.6870 -0.6420 0.7024
H 2.7076 2.3713 0.3747
H 3.3175 1.1910 1.5558
H 3.4954 0.8790 -0.1853
H 1.5314 0.3370 -1.4054
H 0.7338 1.8043 -0.8212
H -1.4483 0.1506 -2.3635
H -3.3101 -1.3785 -1.0916
H -3.2099 -2.3212 1.4009
H -0.1061 -0.6463 1.5205